Computed geometry and vibrations of O=C(C[C@@H](Cl)OCc1ccc2ccccc2c1)Nc1ccccc1, C20H18ClNO2 (isolated molecules, Å, at the energy minimum)

42
C20H18ClNO2
C 2.083 2.537 -0.897
H -0.882 -4.908 -0.658
C -0.153 2.758 -1.615
C 2.718 0.198 -0.423
H 1.705 -1.911 1.005
C -2.471 -0.954 2.073
H -0.986 0.252 -2.108
H -3.099 -1.302 4.079
C -1.630 1.286 1.581
H 4.035 1.850 -0.352
H 0.301 -3.920 1.281
C -2.390 0.722 3.808
H -2.697 -1.957 1.736
H -0.819 3.202 0.995
C 1.197 -2.342 0.159
C -1.175 0.532 -1.079
C -2.693 -0.588 3.376
C 0.662 -2.312 -2.195
O 2.891 -0.096 0.744
C -1.868 1.637 2.931
C -0.840 1.841 -0.649
H -0.657 2.770 -2.579
H -0.094 3.779 -1.235
H 0.766 -1.856 -3.172
O 1.172 2.275 -1.900
C 1.320 -1.751 -1.098
C -0.268 -4.028 -0.784
C 0.399 -3.474 0.301
H 1.906 -0.147 -2.229
C -1.071 2.204 0.654
Cl 2.747 4.218 -1.077
C -0.128 -3.441 -2.038
H -1.929 -1.385 -0.538
C -1.940 -0.027 1.145
H 3.538 1.458 -2.013
H -1.628 2.640 3.261
C 3.208 1.528 -0.977
H -2.569 1.000 4.837
C -1.703 -0.379 -0.209
H -0.632 -3.862 -2.897
H 1.618 2.532 0.089
N 2.057 -0.577 -1.332

Harmonic vibrations (cm^-1): 7, 19, 29, 45, 54, 55, 67, 100, 135, 169, 180, 185, 210, 241, 274, 285, 337, 346, 383, 397, 404, 413, 426, 472, 483, 489, 520, 523, 542, 556, 582, 624, 626, 667, 683, 687, 704, 738, 764, 768, 782, 785, 825, 834, 847, 850, 871, 886, 894, 913, 921, 968, 971, 976, 985, 985, 998, 1005, 1006, 1016, 1037, 1041, 1050, 1064, 1109, 1142, 1146, 1160, 1173, 1174, 1182, 1196, 1199, 1234, 1265, 1268, 1278, 1287, 1291, 1301, 1335, 1351, 1357, 1382, 1394, 1396, 1411, 1426, 1475, 1476, 1477, 1508, 1509, 1534, 1551, 1574, 1623, 1645, 1648, 1652, 1683, 1756, 3054, 3073, 3085, 3123, 3158, 3160, 3164, 3168, 3174, 3178, 3184, 3184, 3193, 3194, 3206, 3208, 3256, 3618
Zero-point energy: 883.2 kJ/mol
Entropy at 298.15 K (vibrations below 60 cm^-1 counted as 60): 621.4 J/(mol K)
Rotational constants (GHz): 0.268, 0.201, 0.140